# Tautomeric equilibria, calculated (isolated molecules, 298.15 K, ±3 kJ/mol)

tautomer A: tautomer B, ΔH (A to B) (kJ/mol), ΔG (A to B) (kJ/mol)
O=S(=O)(c1cnnc(C(F)F)n1)c1ccn[nH]1: O=S(=O)(c1cc[nH]n1)c1cnnc(C(F)F)n1, -1.2, -1.0